**Geometry and vibrations, calculated (isolated molecules, Å, at the energy minimum)**

**C=Cc1cccc(CC(=C)C)c1, C12H14**

Harmonic vibrations (cm^-1): 12, 25, 55, 95, 177, 189, 199, 239, 333, 382, 408, 423, 452, 469, 512, 554, 610, 678, 710, 725, 772, 812, 840, 906, 910, 915, 922, 926, 947, 994, 997, 1016, 1017, 1043, 1066, 1074, 1113, 1178, 1186, 1198, 1262, 1306, 1312, 1330, 1345, 1351, 1415, 1451, 1460, 1477, 1482, 1490, 1501, 1521, 1628, 1654, 1682, 1706, 3028, 3031, 3083, 3090, 3129, 3140, 3151, 3159, 3173, 3175, 3180, 3199, 3228, 3246
Zero-point energy: 6.042 eV
Entropy at 298.15 K (vibrations below 60 cm^-1 counted as 60): 452.4 J/(mol K)
Rotational constants (GHz): 1.748, 0.542, 0.458

26
C=Cc1cccc(CC(=C)C)c1
C -0.93 1.19 0.84
C 1.97 1.71 -2.25
H 0.57 -2.96 0.83
H 1.86 -0.13 -3.30
C 0.26 -2.27 1.62
C -0.23 2.39 0.71
C 2.31 0.85 -3.21
H -1.18 -1.82 -0.73
C 0.96 1.50 -1.20
H 0.93 -1.41 1.57
H -2.53 -0.96 0.02
C -0.70 0.14 -0.05
C 0.25 0.31 -1.06
H -3.14 -1.73 2.14
C 0.71 2.54 -0.30
C -1.45 -1.15 0.10
C -1.16 -1.84 1.40
H 2.46 2.68 -2.23
H 1.25 3.47 -0.40
H -1.66 1.07 1.63
H -1.90 -2.54 3.25
H 0.43 -0.51 -1.74
H -0.42 3.20 1.40
H 0.39 -2.76 2.58
H 3.06 1.10 -3.94
C -2.12 -2.05 2.31

**C=Cc1cccc(CC(=O)OC)c1, C11H12O2**

Harmonic vibrations (cm^-1): 7, 29, 46, 68, 148, 167, 178, 206, 245, 286, 340, 423, 426, 458, 496, 538, 559, 648, 669, 722, 732, 797, 830, 871, 914, 924, 930, 932, 969, 992, 1016, 1017, 1056, 1075, 1114, 1161, 1177, 1186, 1190, 1220, 1258, 1300, 1311, 1335, 1347, 1352, 1459, 1476, 1481, 1485, 1496, 1508, 1522, 1630, 1654, 1682, 1795, 3066, 3082, 3143, 3149, 3152, 3160, 3176, 3180, 3182, 3184, 3202, 3246
Zero-point energy: 5.565 eV
Entropy at 298.15 K (vibrations below 60 cm^-1 counted as 60): 470.0 J/(mol K)
Rotational constants (GHz): 1.293, 0.480, 0.397

25
C=Cc1cccc(CC(=O)OC)c1
O -0.69 -2.76 -0.05
H -3.60 2.36 -2.36
C 0.10 -3.21 2.41
H 2.31 -1.66 -0.37
C -0.20 0.54 -0.97
C 0.94 -0.00 -0.39
H 0.65 -3.24 3.34
H 2.64 0.38 0.86
C -0.55 1.88 -0.77
C 1.43 2.14 0.60
H -0.82 -0.09 -1.59
H 1.07 -1.75 -1.63
C 1.75 0.80 0.41
C -2.75 1.83 -1.96
H 2.07 2.76 1.22
H -0.85 -2.69 2.55
O 0.92 -2.48 1.49
C 1.26 -1.46 -0.60
H 0.04 3.71 0.17
C -1.75 2.48 -1.36
H -0.09 -4.21 2.03
H -1.82 3.56 -1.27
H -2.75 0.75 -2.06
C 0.38 -2.31 0.28
C 0.29 2.67 0.02